Electron affinities of radicals (calculated, gas phase, 298.15 K, ±0.6 kcal/mol)

radical: anion; electron affinity (kcal/mol)
[CH2]C(=O)Oc1ccc2nc(C(N)=O)[nH]c2c1: [CH2-]C(=O)Oc1ccc2nc(C(N)=O)[nH]c2c1; 54.8
CC(=O)Oc1ccc2nc(C([NH])=O)[nH]c2c1: CC(=O)Oc1ccc2nc(C([NH-])=O)[nH]c2c1; 79.8
CC(=O)Oc1ccc2c(c1)[N]C(C(N)=O)=N2: CC(=O)Oc1ccc2nc(C(N)=O)[n-]c2c1; 86.5
[CH2]C(=O)Oc1nccc([SiH3])n1: [CH2-]C(=O)Oc1nccc([SiH3])n1; 52.9
C=Cc1coc(C[O])n1: C=Cc1coc(C[O-])n1; 53.5